## Deprotonation enthalpies, calculated (isolated molecules, 298.15 K, ±0.4 kcal/mol)

### OCN1CCCC1

| ion formed | atom | deprotonation enthalpy (kcal/mol) |
| --- | --- | --- |
| [O-]CN1CCCC1 | O | 371.3 |

### ON1CCC(Br)C1

| ion formed | atom | deprotonation enthalpy (kcal/mol) |
| --- | --- | --- |
| [O-]N1CCC(Br)C1 | O | 367.6 |